# Computed conformers (isolated molecules, atoms numbered as in the SMILES, hydrogens last, ±0.004 eV)

## O=[N+]([O-])/C=C\[C@@H](O)F

conformer	shape	energy above the lowest (eV)
1	O1-N2-C4-C5 10°; C4-C5-C6-O7 143°; C5-C6-O7-H12 -169°	0.000
2	O1-N2-C4-C5 166°; C4-C5-C6-O7 81°; C5-C6-O7-H12 -82°; hydrogen bond O7-H···O3 2.21 Å	0.017

## O=[N+]([O-])/C=C/[C@@H](O)[N+](=O)[O-]

conformer	shape	energy above the lowest (eV)
1	O1-N2-C4-C5 -3°; C4-C5-C6-O7 3°; C5-C6-O7-H14 103°; C5-C6-N8-O9 -112°; hydrogen bond O7-H···O9 1.96 Å	0.000
2	O1-N2-C4-C5 179°; C4-C5-C6-O7 2°; C5-C6-O7-H14 140°; C5-C6-N8-O9 -133°; hydrogen bond O7-H···O9 1.98 Å	0.002
3	O1-N2-C4-C5 -1°; C4-C5-C6-O7 129°; C5-C6-O7-H14 78°; C5-C6-N8-O9 83°	0.053
4	O1-N2-C4-C5 -179°; C4-C5-C6-O7 -125°; C5-C6-O7-H14 69°; C5-C6-N8-O9 85°	0.064

## O=[N+]([O-])/C=C/[C@@H](O)c1cccs1

conformer	shape	energy above the lowest (eV)
1	O1-N2-C4-C5 -1°; C4-C5-C6-O7 -5°; C5-C6-O7-H16 166°; C5-C6-C8-C9 128°	0.000
2	O1-N2-C4-C5 178°; C4-C5-C6-O7 -5°; C5-C6-O7-H16 168°; C5-C6-C8-C9 118°	0.001
3	O1-N2-C4-C5 180°; C4-C5-C6-O7 -3°; C5-C6-O7-H16 167°; C5-C6-C8-C9 -68°	0.035
4	O1-N2-C4-C5 0°; C4-C5-C6-O7 -138°; C5-C6-O7-H16 177°; C5-C6-C8-C9 104°	0.056
5	O1-N2-C4-C5 -2°; C4-C5-C6-O7 123°; C5-C6-O7-H16 166°; C5-C6-C8-C9 112°	0.070

## O=[N+]([O-])c1ccc([C@@H](O)/C=C/B(O)O)cc1

conformer	shape	energy above the lowest (eV)
1	O1-N2-C4-C5 180°; C6-C7-C8-O9 -7°; C7-C8-O9-H20 174°; C7-C8-C10-C11 118°; C10-C11-B12-O13 -2°	0.000
2	O1-N2-C4-C5 179°; C6-C7-C8-O9 -10°; C7-C8-O9-H20 178°; C7-C8-C10-C11 117°; C10-C11-B12-O13 0°	0.004
3	O1-N2-C4-C5 -179°; C6-C7-C8-O9 143°; C7-C8-O9-H20 -63°; C7-C8-C10-C11 14°; C10-C11-B12-O13 -2°	0.032

## O=[N+]([O-])c1ccc([C@@H](O)/C=C/C2CCC2)cc1

conformer	shape	energy above the lowest (eV)
1	O1-N2-C4-C5 179°; C6-C7-C8-O9 -10°; C7-C8-O9-H21 171°; C7-C8-C10-C11 122°; C10-C11-C12-C13 128°	0.000
2	O1-N2-C4-C5 1°; C6-C7-C8-O9 -22°; C7-C8-O9-H21 175°; C7-C8-C10-C11 -108°; C10-C11-C12-C13 130°	0.060
3	O1-N2-C4-C5 179°; C6-C7-C8-O9 -25°; C7-C8-O9-H21 155°; C7-C8-C10-C11 -12°; C10-C11-C12-C13 122°	0.085
4	O1-N2-C4-C5 179°; C6-C7-C8-O9 -24°; C7-C8-O9-H21 170°; C7-C8-C10-C11 122°; C10-C11-C12-C13 -54°	0.086

## O=[N+]([O-])c1ccc([C@@H](O)/C=C\C2CCC2)cc1

conformer	shape	energy above the lowest (eV)
1	O1-N2-C4-C5 1°; C6-C7-C8-O9 -4°; C7-C8-O9-H21 174°; C7-C8-C10-C11 112°; C10-C11-C12-C13 -117°	0.000
2	O1-N2-C4-C5 -179°; C6-C7-C8-O9 178°; C7-C8-O9-H21 175°; C7-C8-C10-C11 107°; C10-C11-C12-C13 -118°	0.002
3	O1-N2-C4-C5 -178°; C6-C7-C8-O9 -177°; C7-C8-O9-H21 174°; C7-C8-C10-C11 110°; C10-C11-C12-C13 -119°	0.003
4	O1-N2-C4-C5 179°; C6-C7-C8-O9 -3°; C7-C8-O9-H21 173°; C7-C8-C10-C11 111°; C10-C11-C12-C13 -123°	0.046
5	O1-N2-C4-C5 1°; C6-C7-C8-O9 -172°; C7-C8-O9-H21 163°; C7-C8-C10-C11 -58°; C10-C11-C12-C13 -146°	0.062